## Enthalpies of isomers, calculated (gas phase, 298.15 K)

### C9H15F3 (±0.01 eV)

isomer: relative enthalpy (eV)
CC(C)[C@H]1CC[C@@H](C(F)(F)F)C1: 0.021
CC(C)[C@H]1CC[C@H](C(F)(F)F)C1: 0.000

### C12H11N7O4 (±0.04 eV)

COC(=O)[C@H](Cc1nnn[nH]1)c1ccc(Oc2nnon2)cc1: 2.026
O=C(Cc1c(NCc2nnc[nH]2)ccn1C(=O)O)c1conn1: 0.000
NC(=O)c1cnnc(C(=O)OC/N=N/c2ccc[nH]2)c1/C=N/O: 1.757

### C7H7ClS (±0.018 eV)

Clc1ccc(C2CC2)s1: 0.000
C#C[C@H](C=C)S/C=C\Cl: 1.965